Calculated tautomers (isolated molecules, 298.15 K, from a machine-learned potential, ±0.4 kcal/mol)

| tautomer A | tautomer B | ΔH (A to B) (kcal/mol) | ΔG (A to B) (kcal/mol) | B at equilibrium (%) |
| --- | --- | --- | --- | --- |
| C=COCC(=C)C(N)=O | C=COCC(=C)C(=N)O | 12.6 | 12.9 | <1 |
| O=[N+]([O-])C1CCOCC1 | [O-][N+](O)=C1CCOCC1 | 10.0 | 9.5 | <1 |
| OCCc1ccncn1 | OCC=C1C=CN=CN1 | 16.6 | 16.4 | <1 |
| CC(O)C(=O)OCC=O | CC(=O)C(O)OC=CO | 17.8 | 17.9 | <1 |
| CC(O)C(=O)OCC=O | C=C(O)C(O)OC=CO | 32.0 | 32.2 | <1 |
| CC(O)C(=O)OCC=O | CC(=O)C(O)OCC=O | 12.4 | 12.0 | <1 |
| CC(O)C(=O)OCC=O | CC(O)C(=O)OC=CO | 7.1 | 6.9 | <1 |
| N#Cc1cc(F)c(O)o1 | N#CC1=CC(F)C(=O)O1 | -7.5 | -7.6 | >99 |
| Sc1cc(Br)ccn1 | S=c1cc(Br)cc[nH]1 | 1.7 | 2.1 | 3 |
| COC=COC(C)=O | C=C(O)OC=COC | 26.8 | 26.7 | <1 |
| CC(=O)OCN=CCN | C=C(O)OCN=CCN | 26.7 | 27.3 | <1 |
| C[Si](C)(C)CC=S | C[Si](C)(C)C=CS | 1.2 | 0.9 | 19 |
| CN=C(CC(=O)O)OC | CN=C(C=C(O)O)OC | 13.7 | 14.6 | <1 |
| CN=C(CC(=O)O)OC | CNC(=CC(=O)O)OC | -3.7 | -3.0 | >99 |
| N#CCNC(=O)CN | N#CCNC(O)=CN | 24.5 | 24.5 | <1 |
| N#CCNC(=O)CN | N#CCN=C(O)CN | 11.8 | 12.3 | <1 |
| N#CCNC(=O)CN | N#CCNC(O)C=N | 22.8 | 23.4 | <1 |
| NC(=O)C1C=N1 | NC(=O)C1=CN1 | 33.4 | 32.6 | <1 |
| NC(=O)C1C=N1 | N=C(O)C1C=N1 | 12.0 | 12.1 | <1 |
| NC(=O)C1C=N1 | N=C(O)C1=CN1 | 44.7 | 44.3 | <1 |
| NC(=O)C1C=N1 | NC(O)=C1C=N1 | 40.6 | 40.1 | <1 |